Geometry, calculated (gas phase, Å, at the energy minimum):

21
C8H10O3
C -0.263 0.313 1.229
H -0.923 0.639 -2.921
H -0.534 -3.984 0.106
O 0.874 -2.057 1.083
C -0.102 1.435 -1.035
H 2.178 3.951 1.917
C 1.276 2.151 0.876
C -0.255 0.369 -2.084
H 0.308 -0.015 2.093
H -1.095 1.817 -0.783
C 0.658 0.999 0.219
H -0.846 -2.831 -1.204
H 1.437 0.291 -0.068
C -0.962 -3.019 -0.137
C -0.219 -1.948 0.596
O 0.312 -0.696 -2.078
H -2.020 -2.990 0.105
C 1.746 3.111 1.433
H -1.049 0.997 1.540
O -0.938 -0.799 0.638
H 0.417 2.265 -1.526

Structure: C#C[C@H](CC=O)COC(C)=O